Deprotonation enthalpies, calculated (isolated molecules, 298.15 K, ±0.02 eV):

NC(=O)C(N)C(=O)NCC=O

ion formed: atom | deprotonation enthalpy (eV)
NC(=O)C(N)C(=O)[N-]CC=O: N | 14.756
NC(=O)[C-](N)C(=O)NCC=O: C | 14.921
NC(=O)C(N)C(=O)N[CH-]C=O: C | 15.031
[NH-]C(=O)C(N)C(=O)NCC=O: N | 15.190

Sc1cccc(C=CCBr)c1

[S-]c1cccc(C=CCBr)c1: S | 14.500